## Bond strengths, calculated (isolated molecules, 298.15 K, machine-learned potential, ±2 kJ/mol)

### Cc1ccc(C=CC=Nc2ccc(C)cc2)cc1

bond	radicals formed	bond dissociation enthalpy (kJ/mol)
C-H	[CH2]c1ccc(C=CC=Nc2ccc(C)cc2)cc1 + [H]	366
C-H	[CH2]c1ccc(N=CC=Cc2ccc(C)cc2)cc1 + [H]	368
C-N	Cc1ccc(C=CC=[N])cc1 + Cc1cc[c]cc1	390
C-H	Cc1ccc(C=C[C]=Nc2ccc(C)cc2)cc1 + [H]	390
C-C	Cc1ccc(C=CC=Nc2cc[c]cc2)cc1 + [CH3]	433
C-C	[CH3] + Cc1ccc(N=CC=Cc2cc[c]cc2)cc1	434
C-H	Cc1ccc(C=[C]C=Nc2ccc(C)cc2)cc1 + [H]	440
C-H	Cc1ccc([C]=CC=Nc2ccc(C)cc2)cc1 + [H]	441
C-C	[CH]=Cc1ccc(C)cc1 + [CH]=Nc1ccc(C)cc1	447
C-H	Cc1c[c]c(C=CC=Nc2ccc(C)cc2)cc1 + [H]	469
C-H	Cc1[c]cc(N=CC=Cc2ccc(C)cc2)cc1 + [H]	470
C-H	Cc1[c]cc(C=CC=Nc2ccc(C)cc2)cc1 + [H]	470
C-H	Cc1c[c]c(N=CC=Cc2ccc(C)cc2)cc1 + [H]	478
C-C	Cc1cc[c]cc1 + [CH]=CC=Nc1ccc(C)cc1	501

### c1ccc2c(c1)nnc1cnoc12

bond	radicals formed	bond dissociation enthalpy (kJ/mol)
C-H	[c]1ccc2c(c1)nnc1cnoc12 + [H]	474
C-H	[c]1ccc2nnc3cnoc3c2c1 + [H]	474
C-H	[c]1cccc2nnc3cnoc3c12 + [H]	478
C-H	[c]1cccc2c1nnc1cnoc12 + [H]	484
C-H	[c]1noc2c1nnc1ccccc12 + [H]	493

### COc1cccc2ccccc12

bond	radicals formed	bond dissociation enthalpy (kJ/mol)
C-O	[CH3] + [O]c1cccc2ccccc12	248
C-H	[CH2]Oc1cccc2ccccc12 + [H]	409
C-O	C[O] + [c]1cccc2ccccc12	429
C-H	COc1c[c]cc2ccccc12 + [H]	471
C-H	COc1cccc2c[c]ccc12 + [H]	471
C-H	COc1cccc2cc[c]cc12 + [H]	472
C-H	COc1[c]ccc2ccccc12 + [H]	472
C-H	COc1cccc2[c]cccc12 + [H]	473
C-H	COc1cccc2ccc[c]c12 + [H]	476
C-H	COc1cc[c]c2ccccc12 + [H]	477

### CC(=O)C1C=COC1

bond	radicals formed	bond dissociation enthalpy (kJ/mol)
C-C	C[C]=O + [CH]1C=COC1	274
C-H	CC(=O)[C]1C=COC1 + [H]	308
C-C	[CH3] + O=[C]C1C=COC1	355
C-H	CC(=O)C1[CH]OC=C1 + [H]	393
C-H	[CH2]C(=O)C1C=COC1 + [H]	402
C-H	CC(=O)C1C=[C]OC1 + [H]	486
C-H	CC(=O)C1[C]=COC1 + [H]	497

### O=C(Nc1nc(Cl)c2snnc2n1)C(F)(Br)CCO

bond	radicals formed	bond dissociation enthalpy (kJ/mol)
C-Br	O=C(Nc1nc(Cl)c2snnc2n1)[C](F)CCO + [Br]	249
C-C	O=[C]Nc1nc(Cl)c2snnc2n1 + OCC[C](F)Br	348
C-C	[CH2]C(F)(Br)C(=O)Nc1nc(Cl)c2snnc2n1 + [CH2]O	363
C-C	O=C(Nc1nc(Cl)c2snnc2n1)[C](F)Br + [CH2]CO	375
C-N	O=[C]C(F)(Br)CCO + [NH]c1nc(Cl)c2snnc2n1	383
C-Cl	O=C(Nc1n[c]c2snnc2n1)C(F)(Br)CCO + [Cl]	385
C-H	O=C(Nc1nc(Cl)c2snnc2n1)C(F)(Br)C[CH]O + [H]	390
C-O	[CH2]CC(F)(Br)C(=O)Nc1nc(Cl)c2snnc2n1 + [OH]	395
C-H	O=C(Nc1nc(Cl)c2snnc2n1)C(F)(Br)[CH]CO + [H]	413
C-F	O=C(Nc1nc(Cl)c2snnc2n1)[C](Br)CCO + [F]	435
O-H	[O]CCC(F)(Br)C(=O)Nc1nc(Cl)c2snnc2n1 + [H]	446
N-H	O=C([N]c1nc(Cl)c2snnc2n1)C(F)(Br)CCO + [H]	455
C-N	[NH]C(=O)C(F)(Br)CCO + Clc1n[c]nc2nnsc12	479

### COC(=O)C1CCCC1S(C)(=O)=O

bond	radicals formed	bond dissociation enthalpy (kJ/mol)
C-S	COC(=O)C1[CH]CCC1 + C[S](=O)=O	299
C-S	COC(=O)C1CCCC1[S](=O)=O + [CH3]	303
C-O	[CH3] + CS(=O)(=O)C1CCCC1C([O])=O	372
C-H	COC(=O)[C]1CCCC1S(C)(=O)=O + [H]	375
C-C	CO[C]=O + CS(=O)(=O)C1[CH]CCC1	383
C-H	COC(=O)C1CC[CH]C1S(C)(=O)=O + [H]	411
C-H	COC(=O)C1C[CH]CC1S(C)(=O)=O + [H]	411
C-H	COC(=O)C1CCC[C]1S(C)(=O)=O + [H]	411
C-H	COC(=O)C1[CH]CCC1S(C)(=O)=O + [H]	413
C-H	[CH2]OC(=O)C1CCCC1S(C)(=O)=O + [H]	417
C-O	C[O] + CS(=O)(=O)C1CCCC1[C]=O	424
C-H	[CH2]S(=O)(=O)C1CCCC1C(=O)OC + [H]	435

### CC(=O)Nc1cccc(NCC(F)(F)F)c1

bond	radicals formed	bond dissociation enthalpy (kJ/mol)
C-N	CC(=O)Nc1cccc([NH])c1 + [CH2]C(F)(F)F	312
C-N	C[C]=O + [NH]c1cccc(NCC(F)(F)F)c1	350
C-C	[CH3] + O=[C]Nc1cccc(NCC(F)(F)F)c1	368
N-H	CC(=O)Nc1cccc([N]CC(F)(F)F)c1 + [H]	368
C-C	[CH2]Nc1cccc(NC(C)=O)c1 + F[C](F)F	376
C-H	CC(=O)Nc1cccc(N[CH]C(F)(F)F)c1 + [H]	377
N-H	CC(=O)[N]c1cccc(NCC(F)(F)F)c1 + [H]	403
C-H	[CH2]C(=O)Nc1cccc(NCC(F)(F)F)c1 + [H]	410
C-N	CC(=O)Nc1c[c]ccc1 + [NH]CC(F)(F)F	425
C-N	CC([NH])=O + FC(F)(F)CNc1c[c]ccc1	463
C-H	CC(=O)Nc1[c]c(NCC(F)(F)F)ccc1 + [H]	467
C-H	CC(=O)Nc1c[c]cc(NCC(F)(F)F)c1 + [H]	472
C-H	CC(=O)Nc1cc[c]c(NCC(F)(F)F)c1 + [H]	473
C-H	CC(=O)Nc1[c]ccc(NCC(F)(F)F)c1 + [H]	478
C-F	CC(=O)Nc1cccc(NC[C](F)F)c1 + [F]	531

### OB(O)CC(=S)OCC1CCC1

bond	radicals formed	bond dissociation enthalpy (kJ/mol)
C-O	[O]C(=S)CB(O)O + [CH2]C1CCC1	267
C-H	OB(O)[CH]C(=S)OCC1CCC1 + [H]	371
C-C	[CH2]B(O)O + S=[C]OCC1CCC1	374
C-C	[CH2]OC(=S)CB(O)O + [CH]1CCC1	382
C-O	OB(O)C[C]=S + [O]CC1CCC1	403
C-H	OB(O)CC(=S)O[CH]C1CCC1 + [H]	408
C-B	O[B]O + [CH2]C(=S)OCC1CCC1	408
C-H	OB(O)CC(=S)OC[C]1CCC1 + [H]	412
C-H	OB(O)CC(=S)OCC1C[CH]C1 + [H]	418
C-H	OB(O)CC(=S)OCC1[CH]CC1 + [H]	421
O-H	[O]B(O)CC(=S)OCC1CCC1 + [H]	469
B-O	[OH] + O[B]CC(=S)OCC1CCC1	625